Reaction energies (computed, gas phase, 298.15 K, from a machine-learned potential, ±3 kJ/mol)

reaction: type; heat of reaction (kJ/mol)
CC(=O)NC1OCOO1 + chlorine (ClCl) → CC(=O)NC1(Cl)OCOO1 + hydrogen chloride (Cl): chlorination of a saturated carbon; -116.0
CC(=O)NC1OCOO1 + chlorine (ClCl) → O=C(CCl)NC1OCOO1 + hydrogen chloride (Cl): chlorination of a saturated carbon; -109.6
CC(=O)NC1OCOO1 + water (O) → acetic acid (CC(=O)O) + NC1OCOO1: hydrolysis of the C(=O)-N bond; 4.7
CC(=O)NC1OCOO1 + methane (C) → ethane (CC) + O=CNC1OCOO1: exchange of groups with methane; 39.4